**Vibrations of CC(C)(C)OC[C@](C)(CCN)c1cnc2cnoc2n1, C14H22N4O2 (calculated, gas phase, harmonic)**

Vibrational wavenumbers, cm⁻¹: 22, 35, 40, 56, 77, 103, 122, 156, 176, 210, 218, 232, 238, 264, 267, 272, 285, 302, 319, 341, 344, 350, 377, 395, 411, 452, 467, 475, 500, 520, 535, 586, 610, 619, 706, 719, 763, 793, 810, 827, 869, 878, 890, 892, 921, 924, 936, 937, 945, 960, 964, 965, 988, 1001, 1034, 1047, 1052, 1110, 1113, 1133, 1164, 1188, 1201, 1223, 1234, 1252, 1260, 1274, 1290, 1294, 1300, 1324, 1366, 1377, 1386, 1389, 1395, 1402, 1406, 1421, 1426, 1434, 1477, 1483, 1487, 1492, 1499, 1502, 1505, 1508, 1518, 1521, 1523, 1531, 1535, 1604, 1639, 1657, 2991, 2998, 3034, 3035, 3038, 3038, 3043, 3067, 3069, 3090, 3112, 3114, 3117, 3119, 3122, 3126, 3127, 3135, 3224, 3254, 3494, 3583
Zero-point energy: 224.4 kcal/mol
Entropy at 298.15 K (vibrations below 60 cm^-1 counted as 60): 597.5 J/(mol K)
Rotational constants (GHz): 0.403, 0.307, 0.214